Conformers (computed, gas phase, atoms numbered as in the SMILES, hydrogens last, ±0.004 eV)

**C=NOC(=O)CCO**

| conformer | shape | relative energy (eV) |
| --- | --- | --- |
| 1 | C1-N2-O3-C4 -180°; N2-O3-C4-O5 -179°; O3-C4-C6-C7 177°; C4-C6-C7-O8 64°; C6-C7-O8-H15 -67°; hydrogen bond O8-H···O5 2.18 Å | 0.000 |
| 2 | C1-N2-O3-C4 179°; N2-O3-C4-O5 -2°; O3-C4-C6-C7 172°; C4-C6-C7-O8 64°; C6-C7-O8-H15 -65°; hydrogen bond O8-H···O5 2.17 Å | 0.005 |
| 3 | C1-N2-O3-C4 -180°; N2-O3-C4-O5 0°; O3-C4-C6-C7 -180°; C4-C6-C7-O8 -180°; C6-C7-O8-H15 -179° | 0.118 |
| 4 | C1-N2-O3-C4 178°; N2-O3-C4-O5 180°; O3-C4-C6-C7 -180°; C4-C6-C7-O8 177°; C6-C7-O8-H15 71° | 0.137 |

**C=NOC(=O)CCc1ccccc1**

| conformer | shape | relative energy (eV) |
| --- | --- | --- |
| 1 | C1-N2-O3-C4 -179°; N2-O3-C4-O5 2°; O3-C4-C6-C7 -147°; C4-C6-C7-C8 70°; C6-C7-C8-C9 -91° | 0.000 |
| 2 | C1-N2-O3-C4 -171°; N2-O3-C4-O5 2°; O3-C4-C6-C7 -126°; C4-C6-C7-C8 66°; C6-C7-C8-C9 89° | 0.005 |
| 3 | C1-N2-O3-C4 180°; N2-O3-C4-O5 180°; O3-C4-C6-C7 -180°; C4-C6-C7-C8 -180°; C6-C7-C8-C9 -88° | 0.012 |
| 4 | C1-N2-O3-C4 180°; N2-O3-C4-O5 177°; O3-C4-C6-C7 -171°; C4-C6-C7-C8 77°; C6-C7-C8-C9 83° | 0.014 |
| 5 | C1-N2-O3-C4 -180°; N2-O3-C4-O5 0°; O3-C4-C6-C7 180°; C4-C6-C7-C8 -180°; C6-C7-C8-C9 -89° | 0.017 |

**C=NOC(=O)CN**

| conformer | shape | relative energy (eV) |
| --- | --- | --- |
| 1 | C1-N2-O3-C4 179°; N2-O3-C4-O5 180°; O3-C4-C6-N7 -180°; C4-C6-N7-H12 59° | 0.000 |
| 2 | C1-N2-O3-C4 178°; N2-O3-C4-O5 -1°; O3-C4-C6-N7 -179°; C4-C6-N7-H12 58° | 0.009 |
| 3 | C1-N2-O3-C4 179°; N2-O3-C4-O5 177°; O3-C4-C6-N7 -170°; C4-C6-N7-H12 -151° | 0.059 |
| 4 | C1-N2-O3-C4 -176°; N2-O3-C4-O5 5°; O3-C4-C6-N7 -160°; C4-C6-N7-H12 -157° | 0.067 |
| 5 | C1-N2-O3-C4 -175°; N2-O3-C4-O5 179°; O3-C4-C6-N7 -70°; C4-C6-N7-H12 -56° | 0.077 |

**C=NOC(=O)COc1ccccc1**

| conformer | shape | relative energy (eV) |
| --- | --- | --- |
| 1 | C1-N2-O3-C4 -176°; N2-O3-C4-O5 -2°; O3-C4-C6-O7 -23°; C4-C6-O7-C8 -69°; C6-O7-C8-C9 -1° | 0.000 |
| 2 | C1-N2-O3-C4 -180°; N2-O3-C4-O5 -178°; O3-C4-C6-O7 -179°; C4-C6-O7-C8 -78°; C6-O7-C8-C9 4° | 0.006 |
| 3 | C1-N2-O3-C4 -176°; N2-O3-C4-O5 0°; O3-C4-C6-O7 177°; C4-C6-O7-C8 -75°; C6-O7-C8-C9 2° | 0.029 |
| 4 | C1-N2-O3-C4 180°; N2-O3-C4-O5 180°; O3-C4-C6-O7 -180°; C4-C6-O7-C8 -180°; C6-O7-C8-C9 0° | 0.030 |

**C=NOC(=O)CP(C)C**

| conformer | shape | relative energy (eV) |
| --- | --- | --- |
| 1 | C1-N2-O3-C4 177°; N2-O3-C4-O5 -4°; O3-C4-C6-P7 -97°; C4-C6-P7-C8 42° | 0.000 |
| 2 | C1-N2-O3-C4 170°; N2-O3-C4-O5 -7°; O3-C4-C6-P7 -98°; C4-C6-P7-C8 -61° | 0.000 |
| 3 | C1-N2-O3-C4 179°; N2-O3-C4-O5 178°; O3-C4-C6-P7 -94°; C4-C6-P7-C8 45° | 0.018 |
| 4 | C1-N2-O3-C4 174°; N2-O3-C4-O5 179°; O3-C4-C6-P7 -81°; C4-C6-P7-C8 -173° | 0.056 |

**C=NOC(=O)CS**

| conformer | shape | relative energy (eV) |
| --- | --- | --- |
| 1 | C1-N2-O3-C4 175°; N2-O3-C4-O5 178°; O3-C4-C6-S7 -77°; C4-C6-S7-H12 -67° | 0.000 |
| 2 | C1-N2-O3-C4 -179°; N2-O3-C4-O5 179°; O3-C4-C6-S7 -79°; C4-C6-S7-H12 76° | 0.000 |
| 3 | C1-N2-O3-C4 -176°; N2-O3-C4-O5 4°; O3-C4-C6-S7 -150°; C4-C6-S7-H12 -41° | 0.012 |
| 4 | C1-N2-O3-C4 -179°; N2-O3-C4-O5 178°; O3-C4-C6-S7 -171°; C4-C6-S7-H12 -29° | 0.019 |
| 5 | C1-N2-O3-C4 -180°; N2-O3-C4-O5 180°; O3-C4-C6-S7 180°; C4-C6-S7-H12 179° | 0.050 |